Distorted molecules: computed positions (Å) and forces (eV/Å, ±0.009); atoms in the order of the SMILES, hydrogens last

O=C(O)[C@H](NCO)c1ccc(F)cc1:

Energy above the relaxed shape: 1.686 eV

Positions:
O1 -2.469 -0.778 0.315
C2 -1.676 -0.258 0.952
O3 -1.465 -0.361 2.248
C4 -0.466 0.570 0.230
N5 -0.950 1.169 -0.884
C6 -1.813 2.348 -0.758
O7 -2.930 2.127 0.022
C8 0.748 -0.242 0.073
C9 1.944 0.150 0.550
C10 3.055 -0.608 0.390
C11 2.976 -1.810 -0.261
F12 4.037 -2.567 -0.492
C13 1.803 -2.206 -0.903
C14 0.586 -1.486 -0.654
H15 -2.182 -0.987 2.547
H16 -0.253 1.493 1.012
H17 -1.333 0.550 -1.609
H18 -1.313 3.203 -0.368
H19 -2.036 2.683 -1.835
H20 -3.402 1.430 -0.267
H21 1.981 1.092 1.152
H22 4.026 -0.404 0.841
H23 1.616 -3.186 -1.419
H24 -0.400 -1.826 -0.968

Forces:
O1 -4.755 -2.733 -2.651
C2 6.765 3.141 0.745
O3 -1.604 -1.251 1.328
C4 -1.299 1.993 5.737
N5 -1.099 2.097 -3.917
C6 0.392 -0.903 -2.514
O7 1.554 3.898 2.171
C8 -2.332 -2.579 -1.889
C9 0.149 2.324 1.621
C10 2.459 -1.215 0.602
C11 -1.397 -0.171 -1.866
F12 0.881 -0.206 0.377
C13 -3.129 -0.949 0.335
C14 2.763 1.256 0.824
H15 0.988 0.833 0.056
H16 -0.280 -2.244 -1.661
H17 0.429 0.188 0.629
H18 0.671 0.275 0.834
H19 -0.101 -0.762 1.315
H20 -2.287 -3.578 -1.664
H21 0.106 -0.895 -0.709
H22 -0.344 0.396 -0.099
H23 1.043 1.029 0.489
H24 0.426 0.054 -0.092

O=C1C=CC[C@H]([C@H]2CO2)C1:

Energy above the relaxed shape: 0.150 eV

Positions:
O1 2.943 0.742 -1.170
C2 1.744 0.760 -0.967
C3 0.833 1.564 -1.801
C4 -0.491 1.556 -1.601
C5 -1.155 0.707 -0.562
C6 -0.290 -0.483 -0.146
C7 -0.964 -1.205 0.993
C8 -0.265 -1.795 2.133
O9 -0.951 -0.543 2.260
C10 1.123 -0.011 0.177
H11 1.294 2.172 -2.567
H12 -1.125 2.190 -2.208
H13 -1.370 1.316 0.323
H14 -2.121 0.358 -0.935
H15 -0.241 -1.180 -0.989
H16 -1.935 -1.622 0.741
H17 0.812 -1.727 2.201
H18 -0.723 -2.619 2.662
H19 1.088 0.655 1.045
H20 1.741 -0.767 0.394

Forces:
O1 -0.008 -0.027 0.011
C2 -0.064 0.092 -0.012
C3 0.029 0.010 -0.040
C4 -0.004 -0.015 0.021
C5 -0.013 -0.036 -0.022
C6 -0.057 0.071 0.020
C7 0.000 -0.004 -0.038
C8 0.002 0.016 -0.010
O9 -0.003 0.001 0.010
C10 -2.156 2.690 -0.734
H11 -0.007 -0.002 0.010
H12 -0.001 0.011 -0.004
H13 0.001 0.005 0.005
H14 0.002 0.003 -0.001
H15 0.004 -0.011 -0.016
H16 0.013 0.006 0.010
H17 0.007 -0.003 -0.001
H18 0.002 -0.004 0.009
H19 -0.036 0.049 -0.029
H20 2.286 -2.850 0.813

NC/N=C/CC(=O)O:

Energy above the relaxed shape: 0.658 eV

Positions:
N1 -0.872 1.453 -2.620
C2 -1.514 1.094 -1.391
N3 -0.620 1.051 -0.249
C4 -0.419 -0.117 0.354
C5 0.392 -0.294 1.525
C6 1.355 -1.487 1.338
O7 1.388 -2.262 0.358
O8 2.277 -1.597 2.330
H9 -0.452 2.377 -2.496
H10 -0.069 0.812 -2.791
H11 -2.246 1.862 -1.088
H12 -1.926 0.161 -1.550
H13 -1.075 -0.880 0.030
H14 -0.127 -0.470 2.482
H15 0.970 0.589 1.710
H16 2.762 -2.405 2.256

Forces:
N1 1.320 0.346 -0.231
C2 0.555 1.475 0.960
N3 2.084 -2.090 2.012
C4 -2.645 3.745 -2.582
C5 1.838 -1.225 1.358
C6 0.972 -1.789 -2.250
O7 -0.567 2.137 2.610
O8 -1.412 1.387 0.297
H9 -0.095 -0.328 -0.213
H10 -0.921 0.615 0.196
H11 -0.024 -0.449 -0.595
H12 -1.429 -1.980 -0.183
H13 -0.306 -1.448 -0.298
H14 -0.275 -0.075 -0.552
H15 0.532 0.491 0.016
H16 0.374 -0.811 -0.545

N#C[C@H]1N[C@@H]1Oc1ccccc1:

Energy above the relaxed shape: 3.945 eV

Positions:
N1 -0.092 -4.274 -1.110
C2 -0.090 -3.117 -1.554
C3 -0.148 -1.739 -1.886
N4 -1.327 -1.128 -2.724
C5 -1.268 -0.865 -1.243
O6 -0.901 0.480 -1.051
C7 -0.213 0.714 0.093
C8 -0.038 2.225 0.392
C9 0.780 2.698 1.273
C10 1.177 1.727 2.250
C11 1.042 0.387 2.075
C12 0.382 -0.052 0.804
H13 0.789 -1.224 -2.123
H14 -2.233 -1.984 -2.783
H15 -1.834 -1.236 -0.460
H16 -0.509 2.972 -0.492
H17 1.003 3.721 1.404
H18 1.721 2.168 3.150
H19 1.417 -0.324 2.688
H20 0.246 -1.186 0.895

Forces:
N1 0.033 6.408 -2.621
C2 -0.176 -6.785 2.722
C3 -1.591 1.927 -0.344
N4 -3.225 -3.838 2.302
C5 3.635 1.275 -3.293
O6 -0.819 -0.737 -0.246
C7 -4.336 10.865 -5.715
C8 -3.644 -0.720 -7.417
C9 0.711 -1.059 2.966
C10 2.310 1.003 2.131
C11 -1.663 2.613 -3.850
C12 5.366 -9.883 10.059
H13 -0.479 -0.298 0.143
H14 3.599 2.932 0.017
H15 -1.519 -1.062 0.902
H16 1.181 -2.220 2.495
H17 0.122 0.857 0.054
H18 -0.739 -0.987 -1.122
H19 0.947 -1.870 1.928
H20 0.289 1.577 -1.109

NC/C=C\CO:

Energy above the relaxed shape: 0.284 eV

Positions:
N1 0.976 -1.141 -0.838
C2 0.771 0.337 -1.063
C3 -0.626 0.650 -0.824
C4 -1.253 0.678 0.363
C5 -0.510 0.311 1.618
O6 -0.353 -1.101 1.778
H7 0.381 -1.679 -1.450
H8 1.920 -1.412 -1.046
H9 1.387 0.831 -0.373
H10 1.060 0.635 -2.081
H11 -1.269 0.936 -1.728
H12 -2.268 0.898 0.443
H13 0.505 0.829 1.651
H14 -1.024 0.629 2.521
H15 0.173 -1.372 0.961

Forces:
N1 -0.192 0.699 0.267
C2 0.441 -2.006 -1.309
C3 -3.143 1.379 -1.216
C4 2.269 -0.584 0.000
C5 1.042 0.157 0.642
O6 0.897 -0.015 -1.552
H7 -0.173 0.046 -0.163
H8 0.392 0.006 -0.077
H9 1.006 0.712 0.965
H10 -0.028 -0.027 0.308
H11 1.037 -0.556 1.247
H12 -1.505 0.330 -0.052
H13 -1.064 -0.577 -0.176
H14 -0.197 0.177 -0.100
H15 -0.785 0.260 1.219

O=C/C=C/CBr:

Energy above the relaxed shape: 0.151 eV

Positions:
O1 -0.397 2.037 -2.402
C2 -0.438 0.968 -1.836
C3 -0.034 0.767 -0.439
C4 -0.134 -0.440 0.129
C5 0.236 -0.720 1.535
Br6 1.714 -1.996 1.585
H7 -0.793 0.062 -2.358
H8 0.339 1.630 0.099
H9 -0.503 -1.276 -0.456
H10 0.578 0.167 2.057
H11 -0.503 -1.160 2.043

Forces:
O1 0.004 -0.028 0.016
C2 -0.009 0.034 -0.022
C3 0.005 0.001 0.006
C4 0.042 0.048 -0.055
C5 2.688 1.669 -1.809
Br6 0.017 -0.009 -0.005
H7 -0.002 -0.006 -0.004
H8 -0.002 -0.006 -0.006
H9 -0.006 -0.003 0.002
H10 0.035 0.014 -0.046
H11 -2.772 -1.713 1.924